**Computed reaction energies (isolated molecules, 298.15 K, ±3 kJ/mol)**

reaction: type, reaction enthalpy (kJ/mol)
- C#CCC1CCC(c2ccc(N)cc2)CC1 + C → C#C + CCC1CCC(c2ccc(N)cc2)CC1: exchange of groups with methane, 34
- C1CCC(C2CCC2)CC1 + [H][H] → CCC(C)C1CCCCC1: opening of the four-membered ring with hydrogen, -135
- C1CCCCC1 + ClCl → ClC1CCCCC1 + Cl: chlorination of a saturated carbon, -137
- C=C(C)C1CCC(Br)CC1 + Cl → CC(CCl)C1CCC(Br)CC1: addition of hydrogen chloride to the C=C bond, -53
- C=C(C)C1CCC(C(N)=O)CC1 + O → CC(C)(O)C1CCC(C(N)=O)CC1: addition of water to the C=C bond, -50